**Computed electron affinities of radicals (isolated molecules, 298.15 K, ±1.9 kJ/mol)**

{"radical": "COC(C)([O])B(O)O", "anion": "COC(C)([O-])B(O)O", "electron_affinity_kj_per_mol": 239.3}
{"radical": "COC(C)(O)B([O])O", "anion": "COC(C)(O)B([O-])O", "electron_affinity_kj_per_mol": 307.9}